# Geometry (calculated, isolated molecules, Å, at the energy minimum)

31
C15H14OS
H -0.412 3.096 4.444
C 2.805 -1.717 -0.945
O 0.629 -1.538 -2.007
C -0.066 2.353 3.742
C 0.802 1.535 1.730
H 2.057 0.848 -1.423
H -0.709 -1.183 0.333
C 1.788 0.586 -0.407
H 3.447 -2.459 -0.495
H 1.232 2.557 -0.080
C -2.583 -0.549 -0.499
C -2.699 -0.426 -2.893
C 1.338 -1.908 -0.866
H -3.039 -0.425 0.474
C -0.046 1.015 4.011
H -4.330 0.072 -1.580
C -1.262 -0.985 -0.573
H 3.172 -1.264 -1.854
H -0.350 0.509 4.912
H 0.936 -2.771 -0.350
C -1.384 -0.857 -2.983
H 2.063 -1.041 1.025
C -0.666 -1.132 -1.820
H 0.475 3.642 2.027
H -0.897 -0.987 -3.938
C 1.990 -0.822 -0.031
C -3.307 -0.267 -1.648
H -3.251 -0.215 -3.797
S 0.558 0.114 2.686
C 0.413 2.647 2.441
C 1.296 1.570 0.364
SMILES: C(=C/[C@@H]1C[C@@H]1Oc1ccccc1)/c1cccs1

31
C15H14OS
H -0.042 -0.839 2.594
H 1.703 -0.294 2.698
C 0.948 -2.954 0.188
C -1.725 3.422 -1.676
H 2.154 2.122 2.130
H 1.765 4.149 0.998
C 0.953 -4.320 -0.094
C -0.069 -4.900 -0.830
H -0.659 1.673 -0.859
H -1.932 -2.108 -1.377
H -0.056 -5.959 -1.041
H -1.916 -4.540 -1.870
H -2.417 2.924 -2.338
C -0.008 3.601 -0.111
S -0.448 5.240 -0.428
C 0.822 -0.220 0.665
C 1.284 2.183 1.487
H 1.787 -0.217 0.173
C -0.782 2.745 -0.862
H -2.256 5.529 -2.036
C 1.074 3.333 0.825
C -1.132 -2.743 -1.025
C -1.660 4.781 -1.542
O -0.204 -0.823 -0.066
C 0.404 1.000 1.426
C -0.100 -2.170 -0.282
C 0.766 -0.272 2.158
C -1.113 -4.101 -1.295
H 1.745 -2.518 0.771
H 1.768 -4.928 0.272
H -0.656 1.205 1.349
SMILES: C(=C/[C@@H]1C[C@H]1Oc1ccccc1)/c1cccs1

31
C15H14OS
H -1.693 2.151 -0.757
C 2.029 -0.977 -0.513
C -0.053 -0.465 -3.440
C -3.968 1.154 2.526
C 3.060 -1.840 1.480
C -3.269 1.738 1.436
C -1.711 1.111 -0.448
H 2.280 -3.060 -0.118
C 2.227 0.324 -0.064
H 3.741 -0.372 2.897
H -3.302 2.788 1.185
H 1.889 1.166 -0.648
H -4.151 -0.882 3.341
C 2.847 0.530 1.168
H -0.573 -1.401 -3.302
C -3.752 -0.190 2.618
C 2.446 -2.061 0.258
O 1.421 -1.294 -1.698
H -4.600 1.703 3.207
S -2.698 -0.750 1.387
C 1.105 -0.232 -2.545
H -1.013 -0.835 -0.833
C -2.532 0.831 0.716
C 3.265 -0.541 1.943
H 3.381 -2.684 2.074
H -0.010 -0.094 -4.452
H 2.993 1.542 1.519
C -0.174 0.539 -2.304
C -1.002 0.207 -1.138
H -0.150 1.585 -2.579
H 1.965 0.313 -2.915
SMILES: C(=C\[C@@H]1C[C@@H]1Oc1ccccc1)/c1cccs1

31
C15H14OS
H 0.273 4.847 0.887
C 0.906 0.606 -1.359
C -1.143 -5.214 -1.099
H -1.145 -1.132 -1.598
C -0.205 -1.609 -1.339
C -1.134 4.087 2.335
H 0.028 0.583 1.185
H -2.434 3.038 3.691
H 1.839 -1.323 -0.943
C -1.254 1.697 2.502
C 0.257 2.712 0.936
H -1.895 -5.984 -1.163
H 3.044 0.718 -2.001
C -0.168 3.975 1.348
O 1.212 2.700 -0.045
H -1.458 5.069 2.651
C 0.893 -0.853 -1.200
H 2.043 2.187 -2.436
C 2.170 1.320 -1.806
H -2.361 -3.421 -1.565
H -0.024 1.062 -1.674
H 2.260 0.942 0.383
C -0.275 -3.050 -1.178
C -1.683 2.947 2.920
C 0.164 -5.461 -0.800
H -1.672 0.804 2.946
S 1.095 -4.021 -0.778
C -0.285 1.565 1.507
C 1.712 1.449 -0.403
C -1.394 -3.832 -1.316
H 0.633 -6.408 -0.590
SMILES: C(=C\[C@@H]1C[C@H]1Oc1ccccc1)/c1cccs1

18
C4H11NO2
H 0.946 -1.273 1.194
H -2.461 1.615 0.454
H -0.363 1.995 -0.772
O 0.058 -0.024 -0.909
H 2.635 -1.095 1.719
C 1.975 -1.140 0.859
C -1.992 0.776 -0.060
H -3.146 -0.637 0.866
C -0.522 1.069 -0.208
H -1.749 -1.210 0.266
H 2.257 -1.987 0.228
C 1.444 0.094 -1.054
H 1.740 -0.750 -1.681
O 2.135 0.081 0.157
N -2.165 -0.426 0.751
H -0.060 1.168 0.776
H -2.438 0.701 -1.058
H 1.706 1.043 -1.528
SMILES: COCOCCN

32
C12H15NO3S
C -0.071 1.265 0.628
H 0.730 -1.082 -2.356
S 0.964 -4.033 -1.777
O 1.337 -1.193 0.731
C -0.911 3.372 1.714
H -0.551 -5.037 -0.358
H -0.497 -3.272 -0.087
C -1.891 2.449 -0.381
H -0.253 1.967 3.297
C -0.514 3.000 3.121
N 1.192 -1.380 -1.517
C 1.981 -2.568 -1.569
H 0.520 4.871 2.522
C 0.412 3.825 2.284
H -2.703 1.588 -2.170
O 1.851 -5.150 -1.908
C -0.951 2.346 0.646
H 2.645 -2.582 -2.432
C 0.095 -4.168 -0.248
H 0.810 -4.315 0.555
C -1.066 0.433 -1.409
H 0.666 1.127 1.408
C 0.857 -0.808 -0.322
O 0.013 -3.735 -2.811
C -0.116 0.322 -0.394
C -1.955 1.500 -1.395
H 2.553 -2.670 -0.650
H -1.039 3.483 3.929
H -1.671 4.135 1.623
H -1.150 -0.317 -2.184
H 1.297 3.349 1.890
H -2.585 3.280 -0.381
SMILES: CS(=O)(=O)CNC(=O)c1cccc(C2CC2)c1